**Conformers, calculated (isolated molecules, atoms numbered as in the SMILES, hydrogens last, from a machine-learned potential, ±0.4 kJ/mol)**

C[Si](C)(C)/C=C\OCC#N

conformer,shape,energy above the lowest (kJ/mol)
1,C1-Si2-C5-C6 -177°; C5-C6-O7-C8 152°; C6-O7-C8-C9 -72°,0.0
2,C1-Si2-C5-C6 -179°; C5-C6-O7-C8 170°; C6-O7-C8-C9 66°,0.3
3,C1-Si2-C5-C6 59°; C5-C6-O7-C8 -166°; C6-O7-C8-C9 -177°,3.9

CS(=O)(=O)[C@@H]1CC[C@@H](Br)[C@H](C(=O)O)C1

conformer,shape,energy above the lowest (kJ/mol)
1,C1-S2-C5-C6 -174°; C8-C10-C11-O12 -40°; C10-C11-O13-H25 177°; S2 on C5 equatorial; Br9 on C8 equatorial; C11 on C10 equatorial,0.0
2,C1-S2-C5-C6 -63°; C8-C10-C11-O12 -39°; C10-C11-O13-H25 177°; S2 on C5 equatorial; Br9 on C8 equatorial; C11 on C10 equatorial,0.2
3,C1-S2-C5-C6 63°; C8-C10-C11-O12 -49°; C10-C11-O13-H25 178°; S2 on C5 equatorial; Br9 on C8 equatorial; C11 on C10 equatorial,0.2
4,C1-S2-C5-C6 -63°; C8-C10-C11-O12 135°; C10-C11-O13-H25 -179°; S2 on C5 equatorial; Br9 on C8 equatorial; C11 on C10 equatorial,2.5
5,C1-S2-C5-C6 64°; C8-C10-C11-O12 133°; C10-C11-O13-H25 -180°; S2 on C5 equatorial; Br9 on C8 equatorial; C11 on C10 equatorial,4.2